Geometry (calculated, isolated molecules, Å, at the energy minimum)

39
C17H15NO5S
H -4.225 2.936 2.450
H 0.303 -4.460 -4.708
C 1.744 -4.821 -3.155
C 1.987 -3.101 -1.476
H 3.125 -5.410 -0.289
N -1.420 3.138 -1.022
C 0.194 -0.004 -1.260
C 0.395 -2.845 -3.307
C -0.827 3.110 0.146
H 2.461 -3.260 0.611
C -0.076 1.934 0.359
O -1.966 1.382 2.818
C -3.267 3.378 2.685
H -1.440 2.057 4.931
C 0.767 -4.078 -3.811
O -0.834 5.677 0.572
C -0.264 1.246 -0.801
C -2.767 4.341 1.639
H 2.269 -1.602 0.040
H -0.361 -2.248 -3.797
S -1.061 4.454 1.267
O -0.320 4.122 2.448
H 3.577 -6.105 -1.846
H 2.036 -5.787 -3.548
C -3.206 4.836 2.992
H -2.422 5.144 3.668
C 3.412 -5.172 -1.314
H 3.723 -2.519 -0.357
C 2.643 -2.587 -0.227
H 4.360 -4.636 -1.264
H 0.479 1.650 1.232
H -4.121 5.404 3.028
C 1.000 -2.356 -2.141
C -2.344 2.396 3.342
C 2.357 -4.349 -1.998
H -3.384 4.527 0.772
O -1.070 1.955 -1.633
C 0.582 -1.083 -1.650
O -2.041 2.737 4.602

Structure: Cc1cccc(C#Cc2cc(S(=O)(=O)[C@@H]3C[C@@H]3C(=O)O)no2)c1C

32
C15H14N2O
C 1.801 2.245 2.834
C 1.566 -0.037 2.099
H -2.650 -3.881 -4.611
C 2.063 0.881 3.005
C 2.354 3.256 3.805
H 2.627 3.453 5.821
H 1.762 -1.093 2.223
C 1.038 2.669 1.753
H -0.107 -3.824 -1.151
H -3.699 -1.821 -5.294
C -0.726 -3.338 -1.890
H -2.432 -0.588 -5.308
H -3.728 -0.483 -4.128
N -1.665 -1.282 -2.727
H 1.868 4.220 3.618
H 1.243 2.698 5.424
N 2.222 2.784 5.182
C -2.142 -3.359 -3.814
H 0.814 3.717 1.606
C 0.247 -0.523 0.054
H 2.643 0.558 3.856
H -0.494 1.461 -0.727
C -1.358 -4.047 -2.898
C 0.536 1.748 0.839
H 3.420 3.393 3.609
C -2.269 -1.975 -3.696
C -3.087 -1.177 -4.666
C 0.796 0.380 1.005
O -0.206 2.212 -0.191
C -0.910 -1.954 -1.844
H -1.243 -5.119 -2.967
C -0.285 -1.173 -0.821

Structure: Cc1cccc(C#Cc2ccc(CN)cc2O)n1

30
C11H11FN6S
H 2.087 -1.344 -1.707
H -2.557 -1.503 1.187
N -2.254 0.688 -1.205
C 2.629 -2.685 0.366
S 2.322 0.713 -0.630
N -1.679 3.812 -0.146
C -1.521 -1.756 1.019
C -0.816 -1.093 0.010
N 0.618 1.599 1.306
H -2.482 3.676 0.455
C -0.884 -2.709 1.792
H 2.934 -3.449 1.076
N -1.950 3.769 -1.539
C 0.534 -1.384 -0.231
N -0.484 2.427 1.402
C 1.176 -2.349 0.560
H -1.424 -3.219 2.576
H 2.825 -3.067 -0.637
H 0.956 -3.739 2.165
H -2.371 4.648 -1.799
F 0.533 -0.247 -2.315
C -1.565 -0.102 -0.712
C -0.670 2.944 0.209
C 0.454 -2.997 1.558
H 0.259 2.676 -1.654
H -2.576 2.999 -1.753
H 3.258 -1.808 0.519
C 1.340 -0.676 -1.281
N 0.268 2.523 -0.660
C 1.041 1.653 0.069

Structure: Cc1cccc(C#N)c1[C@@H](F)Sc1nnc(NN)[nH]1

46
C17H22N5OP
C -2.008 0.422 1.018
C -1.511 2.424 -0.510
C 1.153 -1.527 -2.319
H 3.046 0.225 -1.785
H 2.812 -1.612 4.308
H -1.881 2.843 4.081
H 1.192 -0.566 -4.888
H -1.173 3.448 -0.374
H 2.679 1.325 -3.120
H 4.171 0.193 3.193
H -1.920 0.529 -2.295
H 1.269 -2.272 -3.115
H -0.736 1.886 -1.053
H 0.183 -0.099 -0.627
C -1.751 2.640 1.949
H -2.166 0.394 4.443
C -1.777 1.799 0.833
O -0.140 -1.761 -1.782
H 1.911 -1.692 -1.551
H 0.867 -2.557 3.019
C 3.326 -0.263 2.698
C -2.127 -0.045 2.343
H -1.583 3.697 1.792
H -2.404 2.446 -1.132
H -3.585 0.457 -1.660
C -2.669 -0.107 -1.832
C -0.304 -1.071 -0.562
N 3.066 0.196 1.486
N 0.266 -1.773 0.558
H 0.622 1.034 -4.374
N -2.200 -2.573 2.928
N 2.044 -0.312 0.788
P -2.133 -0.900 -0.268
H -0.371 -0.395 -4.063
C 1.517 -1.792 2.614
C -1.910 2.163 3.242
C -2.077 0.806 3.448
C 2.569 -1.271 3.313
H 3.292 -0.297 -3.474
H -0.306 -2.481 0.990
C -2.214 -1.454 2.626
H -2.899 -0.926 -2.511
N 1.271 -0.175 -2.799
C 2.649 0.285 -2.797
C 1.290 -1.272 1.322
C 0.650 -0.020 -4.102

Structure: Cc1cccc(C#N)c1[P@@](C)[C@@H](Nc1cccnn1)OCN(C)C